Calculated reaction enthalpies from bond strengths (gas phase, 298.15 K, bond dissociation enthalpies in kJ/mol, ±2 kJ/mol)

NC(=O)CC(O)=CCF + S -> NC(=O)CC(O)=CCS + F: ΔH -35 kJ/mol
  broken: C-F in NC(=O)CC(O)=CCF 404, S-H in S 380
  formed: C-S in NC(=O)CC(O)=CCS 249, F-H in F 570